## Conformers, computed (gas phase, atoms numbered as in the SMILES, hydrogens last, ±0.4 kJ/mol)

### C=CC[C@H](c1ccccc1)C1CC1

{"conformer": "1", "shape": "C1-C2-C3-C4 -118°; C2-C3-C4-C5 -61°; C3-C4-C5-C6 -59°; C3-C4-C11-C12 -84°", "relative_energy_kj_per_mol": 0.0}
{"conformer": "2", "shape": "C1-C2-C3-C4 117°; C2-C3-C4-C5 -61°; C3-C4-C5-C6 -60°; C3-C4-C11-C12 -82°", "relative_energy_kj_per_mol": 1.2}
{"conformer": "3", "shape": "C1-C2-C3-C4 115°; C2-C3-C4-C5 -175°; C3-C4-C5-C6 -63°; C3-C4-C11-C12 -90°", "relative_energy_kj_per_mol": 2.5}
{"conformer": "4", "shape": "C1-C2-C3-C4 -122°; C2-C3-C4-C5 -173°; C3-C4-C5-C6 -60°; C3-C4-C11-C12 -89°", "relative_energy_kj_per_mol": 3.4}
{"conformer": "5", "shape": "C1-C2-C3-C4 -3°; C2-C3-C4-C5 -64°; C3-C4-C5-C6 139°; C3-C4-C11-C12 -82°", "relative_energy_kj_per_mol": 4.7}

### C=CC[C@H](c1ccccc1)C1CCC1

{"conformer": "1", "shape": "C1-C2-C3-C4 -118°; C2-C3-C4-C5 -61°; C3-C4-C5-C6 -60°; C3-C4-C11-C12 -67°", "relative_energy_kj_per_mol": 0.0}
{"conformer": "2", "shape": "C1-C2-C3-C4 -117°; C2-C3-C4-C5 -63°; C3-C4-C5-C6 118°; C3-C4-C11-C12 -74°", "relative_energy_kj_per_mol": 4.2}
{"conformer": "3", "shape": "C1-C2-C3-C4 -126°; C2-C3-C4-C5 -171°; C3-C4-C5-C6 -59°; C3-C4-C11-C12 -179°", "relative_energy_kj_per_mol": 4.5}
{"conformer": "4", "shape": "C1-C2-C3-C4 -120°; C2-C3-C4-C5 -168°; C3-C4-C5-C6 141°; C3-C4-C11-C12 65°", "relative_energy_kj_per_mol": 5.2}
{"conformer": "5", "shape": "C1-C2-C3-C4 -119°; C2-C3-C4-C5 -60°; C3-C4-C5-C6 138°; C3-C4-C11-C12 67°", "relative_energy_kj_per_mol": 5.6}

### C=CC[C@H](c1ccccc1)[Si](C)(C)C

{"conformer": "1", "shape": "C1-C2-C3-C4 -119°; C2-C3-C4-C5 -61°; C3-C4-C5-C6 -47°; C3-C4-Si11-C12 -62°", "relative_energy_kj_per_mol": 0.0}
{"conformer": "2", "shape": "C1-C2-C3-C4 -128°; C2-C3-C4-C5 -171°; C3-C4-C5-C6 134°; C3-C4-Si11-C12 43°", "relative_energy_kj_per_mol": 3.4}
{"conformer": "3", "shape": "C1-C2-C3-C4 109°; C2-C3-C4-C5 -170°; C3-C4-C5-C6 133°; C3-C4-Si11-C12 167°", "relative_energy_kj_per_mol": 7.0}

### C=CC[C@H](c1ccccc1)c1ccc(F)cc1

{"conformer": "1", "shape": "C1-C2-C3-C4 116°; C2-C3-C4-C5 -172°; C3-C4-C5-C6 -21°; C3-C4-C11-C12 75°", "relative_energy_kj_per_mol": 0.0}
{"conformer": "2", "shape": "C1-C2-C3-C4 117°; C2-C3-C4-C5 -65°; C3-C4-C5-C6 -74°; C3-C4-C11-C12 18°", "relative_energy_kj_per_mol": 1.0}
{"conformer": "3", "shape": "C1-C2-C3-C4 -2°; C2-C3-C4-C5 -65°; C3-C4-C5-C6 -22°; C3-C4-C11-C12 -94°", "relative_energy_kj_per_mol": 2.8}
{"conformer": "4", "shape": "C1-C2-C3-C4 132°; C2-C3-C4-C5 52°; C3-C4-C5-C6 81°; C3-C4-C11-C12 12°", "relative_energy_kj_per_mol": 5.6}
{"conformer": "5", "shape": "C1-C2-C3-C4 120°; C2-C3-C4-C5 67°; C3-C4-C5-C6 11°; C3-C4-C11-C12 85°", "relative_energy_kj_per_mol": 6.3}